Molecules relaxed and distorted, calculated positions (pm). Atoms in the order of the SMILES, hydrogens last

Nc1ccc(CC(=O)F)cc1

488 zJ higher:
19
positions
N -198.7 244.7 112.9
C -117.4 135.6 64.2
C -110.3 97.7 -72.7
C -45.0 5.2 -110.3
C 18.5 -86.3 -18.0
C 108.8 -197.6 -69.1
C 240.4 -154.7 -102.8
O 283.6 -135.7 -213.7
F 321.9 -121.7 -6.0
C 10.7 -63.9 113.6
C -51.1 68.7 153.3
H -202.5 316.1 55.8
H -173.0 294.1 196.7
H -163.5 177.3 -141.1
H -29.5 -3.9 -221.1
H 58.9 -246.3 -159.8
H 104.8 -282.7 5.7
H 42.7 -124.0 186.0
H -68.2 77.5 252.6

Relaxed:
19
positions
N -200.6 249.7 109.0
C -123.7 142.0 64.9
C -112.6 113.6 -71.3
C -41.1 2.8 -114.4
C 20.7 -82.7 -23.4
C 100.7 -200.9 -72.4
C 239.2 -158.3 -111.0
O 286.0 -147.2 -219.0
F 312.7 -127.9 -1.6
C 9.4 -54.0 112.4
C -62.0 56.4 156.4
H -209.7 324.3 42.1
H -174.9 284.8 199.7
H -160.6 178.4 -143.5
H -33.2 -17.2 -220.5
H 54.8 -245.5 -160.2
H 108.6 -276.2 5.9
H 57.1 -118.7 184.8
H -70.5 76.6 262.4

C#CC[C@@H]1COC(=O)[C@@H]1CN

173 zJ higher:
22
positions
C 339.6 -70.2 -99.5
C 214.1 -107.6 -74.2
C 76.2 -145.1 -43.3
C 21.9 -69.1 77.3
C -119.7 -112.8 114.3
O -180.3 0.3 178.9
C -113.9 114.1 147.9
O -152.7 222.1 181.9
C 7.8 82.7 62.3
C -16.7 136.3 -78.7
N -139.8 80.8 -135.2
H 427.7 -45.3 -117.8
H 72.3 -252.3 -23.1
H 12.3 -126.1 -129.6
H 87.3 -88.1 162.5
H -122.4 -195.6 184.6
H -178.1 -136.9 25.5
H 93.2 135.7 104.0
H -17.2 245.6 -72.8
H 66.8 107.1 -142.2
H -145.9 103.6 -233.5
H -220.4 124.2 -91.5

Relaxed:
22
positions
C 327.6 -73.6 -97.0
C 214.1 -107.6 -74.2
C 76.2 -145.1 -43.3
C 21.9 -69.1 77.3
C -119.7 -112.8 114.3
O -180.3 0.3 178.9
C -113.9 114.1 147.9
O -152.7 222.1 181.9
C 7.8 82.7 62.3
C -16.7 136.3 -78.7
N -139.8 80.8 -135.2
H 427.7 -45.3 -117.8
H 72.3 -252.3 -23.1
H 12.3 -126.1 -129.6
H 87.3 -88.1 162.5
H -122.4 -195.6 184.6
H -178.1 -136.9 25.5
H 93.2 135.7 104.0
H -17.2 245.6 -72.8
H 66.8 107.1 -142.2
H -145.9 103.6 -233.5
H -220.4 124.2 -91.5